Isomers, computed (isolated molecules, 298.15 K)

C12H17ClO2 (±3 kJ/mol):

isomer: ΔH relative to the lowest isomer listed (kJ/mol)
- CC(C)COCOCc1ccc(Cl)cc1: 62.2
- CCCC(OC)(OC)c1ccc(Cl)cc1: 66.0
- COC(CCl)(Cc1ccc(C)cc1)OC: 62.1
- Cc1cc([C@@H](O)C(C)C)c(Cl)cc1CO: 0.0

C6H8N2O3S (±2 kJ/mol):

- COc1ccnc(S(C)(=O)=O)n1: 43.5
- COc1nccc(S(C)(=O)=O)n1: 39.9
- CC(=O)c1c[nH]c(S(C)(=O)=O)n1: 0.0
- CS(=O)(=O)CC(=O)/N=C/CC#N: 67.8
- CS(=O)(=O)c1cnc(CO)cn1: 62.4

C5H8BrNO (±0.8 kJ/mol):

- NC/C=C/C(=O)CBr: 0.0
- NC/C=C\C(=O)CBr: 8.1

C6H11NS (±0.8 kJ/mol):

- CS/C=C(/N)C1CC1: 13.2
- CS/C=C(\N)C1CC1: 0.0